# Computed conformers (isolated molecules, atoms numbered as in the SMILES, hydrogens last, ±0.1 kcal/mol)

## C=CC[C@H](/C=C\C(=O)OC)OC=C

conformer	shape	relative energy (kcal/mol)
1	C1-C2-C3-C4 119°; C2-C3-C4-C5 -70°; C3-C4-C5-C6 96°; C5-C6-C7-O8 2°; C6-C7-O9-C10 180°	0.00
2	C1-C2-C3-C4 -119°; C2-C3-C4-C5 -175°; C3-C4-C5-C6 83°; C5-C6-C7-O8 -7°; C6-C7-O9-C10 180°	0.09
3	C1-C2-C3-C4 -119°; C2-C3-C4-C5 -65°; C3-C4-C5-C6 108°; C5-C6-C7-O8 4°; C6-C7-O9-C10 -180°	0.93
4	C1-C2-C3-C4 -119°; C2-C3-C4-C5 57°; C3-C4-C5-C6 89°; C5-C6-C7-O8 -9°; C6-C7-O9-C10 180°	1.63
5	C1-C2-C3-C4 -115°; C2-C3-C4-C5 -67°; C3-C4-C5-C6 92°; C5-C6-C7-O8 -155°; C6-C7-O9-C10 -176°	1.97

## CP(C)c1nnoc1CCCc1ncc[nH]1

conformer	shape	relative energy (kcal/mol)
1	C1-P2-C4-N5 47°; O7-C8-C9-C10 -79°; C8-C9-C10-C11 -74°; C9-C10-C11-C12 -72°; C10-C11-C12-N13 -81°	0.00
2	C1-P2-C4-N5 61°; O7-C8-C9-C10 -96°; C8-C9-C10-C11 52°; C9-C10-C11-C12 -84°; C10-C11-C12-N13 -61°	0.77
3	C1-P2-C4-N5 -53°; O7-C8-C9-C10 50°; C8-C9-C10-C11 59°; C9-C10-C11-C12 58°; C10-C11-C12-N13 -101°	1.37
4	C1-P2-C4-N5 -57°; O7-C8-C9-C10 54°; C8-C9-C10-C11 49°; C9-C10-C11-C12 60°; C10-C11-C12-N13 18°	1.38
5	C1-P2-C4-N5 46°; O7-C8-C9-C10 66°; C8-C9-C10-C11 61°; C9-C10-C11-C12 179°; C10-C11-C12-N13 -83°	3.13

## CSCOC(=O)OCP(C)C

conformer	shape	relative energy (kcal/mol)
1	C1-S2-C3-O4 69°; S2-C3-O4-C5 178°; C3-O4-C5-O6 -1°; O4-C5-O7-C8 179°; C5-O7-C8-P9 178°	0.00
2	C1-S2-C3-O4 69°; S2-C3-O4-C5 80°; C3-O4-C5-O6 9°; O4-C5-O7-C8 178°; C5-O7-C8-P9 -97°	0.14
3	C1-S2-C3-O4 80°; S2-C3-O4-C5 -99°; C3-O4-C5-O6 -2°; O4-C5-O7-C8 174°; C5-O7-C8-P9 -92°	0.78
4	C1-S2-C3-O4 86°; S2-C3-O4-C5 -92°; C3-O4-C5-O6 -2°; O4-C5-O7-C8 -179°; C5-O7-C8-P9 -180°	0.83
5	C1-S2-C3-O4 68°; S2-C3-O4-C5 177°; C3-O4-C5-O6 -1°; O4-C5-O7-C8 175°; C5-O7-C8-P9 -88°	1.37

## COc1cscc1CO

conformer	shape	relative energy (kcal/mol)
1	C1-O2-C3-C4 1°; C6-C7-C8-O9 121°; C7-C8-O9-H17 59°	0.00
2	C1-O2-C3-C4 0°; C6-C7-C8-O9 1°; C7-C8-O9-H17 -180°	1.33
3	C1-O2-C3-C4 0°; C6-C7-C8-O9 56°; C7-C8-O9-H17 55°	1.91

## CO[C@H]1CCC(=O)[C@H](OC)C1

conformer	shape	relative energy (kcal/mol)
1	C1-O2-C3-C4 169°; C6-C8-O9-C10 73°	0.00
2	C1-O2-C3-C4 72°; C6-C8-O9-C10 74°	0.06
3	C1-O2-C3-C4 171°; C6-C8-O9-C10 -71°	2.13
4	C1-O2-C3-C4 70°; C6-C8-O9-C10 158°	2.67

## CC(C)(C)CC(C)(C)c1cnnn1C#N

conformer	shape	relative energy (kcal/mol)
1	C1-C2-C5-C6 54°; C2-C5-C6-C7 -72°; C5-C6-C9-C10 -121°	0.00
2	C1-C2-C5-C6 -168°; C2-C5-C6-C7 -58°; C5-C6-C9-C10 -129°	0.47
3	C1-C2-C5-C6 77°; C2-C5-C6-C7 75°; C5-C6-C9-C10 117°	2.47
4	C1-C2-C5-C6 -82°; C2-C5-C6-C7 173°; C5-C6-C9-C10 -59°	3.07
5	C1-C2-C5-C6 -49°; C2-C5-C6-C7 -50°; C5-C6-C9-C10 -2°	3.38